Computed electron affinities of radicals (isolated molecules, 298.15 K, ±3 kJ/mol):

radical: anion; electron affinity (kJ/mol)
- CO[CH]C(=O)CC=O: CO[CH-]C(=O)CC=O; 183
- COCC(=O)[CH]C=O: COCC(=O)[CH-]C=O; 291
- [C]#CCC(C=C)CC(C)C=C: [C-]#CCC(C=C)CC(C)C=C; 294
- [C]#CC1(CNc2nn[nH]n2)SC(C(=O)OC)CC1NO: [C-]#CC1(CNc2nn[nH]n2)SC(C(=O)OC)CC1NO; 367
- C#CC1(C[N]c2nn[nH]n2)SC(C(=O)OC)CC1NO: C#CC1(C[N-]c2nn[nH]n2)SC(C(=O)OC)CC1NO; 254
- C#CC1(CNC2=N[N]N=N2)SC(C(=O)OC)CC1NO: C#CC1(CNc2nn[n-]n2)SC(C(=O)OC)CC1NO; 328
- C#CC1(CNc2nn[nH]n2)S[C](C(=O)OC)CC1NO: C#CC1(CNc2nn[nH]n2)S[C-](C(=O)OC)CC1NO; 192
- C#CC1(CNc2nn[nH]n2)SC(C(=O)OC)CC1[N]O: C#CC1(CNc2nn[nH]n2)SC(C(=O)OC)CC1[N-]O; 150
- C#CC1(CNc2nn[nH]n2)SC(C(=O)OC)CC1N[O]: C#CC1(CNc2nn[nH]n2)SC(C(=O)OC)CC1N[O-]; 159